Computed positions (bohr), relaxed positions (bohr), forces (hartree/bohr, ±0.00018) and work on the way back, half of force times distance (hartree), a distorted molecule. Atoms in the order of the SMILES, hydrogens last

# C#CCCOC(=O)OCCN

{"atoms": ["C", "C", "C", "C", "O", "C", "O", "O", "C", "C", "N", "H", "H", "H", "H", "H", "H", "H", "H", "H", "H", "H"],
 "positions": [[7.144, 2.905, -6.581], [5.374, 2.729, -5.16], [3.301, 2.45, -3.362], [4.101, 0.765, -1.173], [2.155, 0.648, 0.707], [0.304, -0.995, 0.215], [0.156, -2.334, -1.617], [-1.341, -0.898, 2.109], [-3.474, -2.569, 1.839], [-5.106, -2.157, 4.131], [-6.101, 0.412, 4.124], [8.687, 3.072, -7.85], [2.75, 4.295, -2.631], [1.666, 1.618, -4.298], [5.888, 1.635, -0.105], [4.538, -1.129, -1.84], [-2.796, -4.508, 1.723], [-4.48, -2.09, 0.111], [-6.684, -3.476, 4.022], [-4.006, -2.63, 5.818], [-7.254, 0.687, 5.618], [-4.661, 1.657, 4.293]],
 "relaxed_positions": [[7.144, 2.905, -6.581], [5.374, 2.729, -5.16], [3.301, 2.45, -3.362], [4.101, 0.765, -1.173], [2.155, 0.648, 0.707], [0.304, -0.995, 0.215], [0.156, -2.334, -1.617], [-1.341, -0.898, 2.109], [-3.474, -2.569, 1.839], [-5.106, -2.157, 4.131], [-6.101, 0.412, 4.124], [8.687, 3.072, -7.85], [2.75, 4.295, -2.631], [1.666, 1.618, -4.298], [5.726, 1.557, -0.202], [4.538, -1.129, -1.84], [-2.796, -4.508, 1.723], [-4.48, -2.09, 0.111], [-6.684, -3.476, 4.022], [-4.006, -2.63, 5.818], [-7.254, 0.687, 5.618], [-4.661, 1.657, 4.293]],
 "forces": [[-0.0005, -0.0001, 0.0004], [0.0004, 0.0, -0.0003], [0.0013, 0.0009, 0.0013], [0.0367, 0.0184, 0.0231], [0.0013, 0.0008, 0.0], [0.0004, 0.0, -0.0005], [0.0001, 0.0, 0.0], [0.0, 0.0001, 0.0003], [0.0001, -0.0006, -0.0001], [0.0, 0.0006, -0.0003], [0.0, -0.0005, -0.0006], [0.0003, 0.0001, -0.0004], [0.0, 0.0, -0.0001], [-0.0001, -0.0005, 0.0002], [-0.0413, -0.0204, -0.025], [0.0014, 0.0007, 0.0011], [-0.0001, 0.0004, -0.0001], [-0.0001, 0.0001, 0.0001], [-0.0002, -0.0001, -0.0001], [0.0001, -0.0001, 0.0004], [-0.0003, 0.0001, 0.0004], [0.0003, 0.0002, 0.0001]],
 "work": [[0.0], [0.0], [0.0], [0.0], [0.0], [0.0], [0.0], [0.0], [0.0], [0.0], [0.0], [0.0], [0.0], [0.0], [0.0054], [0.0], [0.0], [0.0], [0.0], [0.0], [0.0], [0.0]]}

Sum of the work: 0.0054 hartree. Energy above the relaxed shape: 0.0060 hartree